**Calculated geometry (gas phase, Å, at the energy minimum)**

CC(=O)N[C@@]12CC[C@@H](C#N)[C@@H]1N[C@@H](CN)N2, C10H17N5O

33
CC(=O)N[C@@]12CC[C@@H](C#N)[C@@H]1N[C@@H](CN)N2
C 0.670 0.314 -0.189
C 0.927 -1.524 -1.690
N 0.434 0.747 1.180
N -0.074 1.158 -1.116
H 2.640 -1.877 -0.439
C 0.392 0.501 3.590
N -2.440 1.461 0.675
H 2.799 0.343 0.301
H 0.166 -1.746 0.320
H -0.112 1.464 3.547
H -1.560 0.537 -2.454
C -1.399 0.595 -1.371
H 3.071 -1.183 -2.006
H -2.589 0.525 1.034
C 0.928 0.064 2.249
N -1.341 -0.738 -0.759
H 1.215 0.545 4.299
C 0.053 -1.052 -0.511
N 0.544 -4.049 -2.250
H 0.676 -0.932 -2.573
C 2.162 0.227 -0.569
H -0.310 -0.254 3.942
H -3.165 2.052 1.059
H -2.497 2.422 -1.179
H -1.804 -1.439 -1.322
H -0.110 2.119 -0.805
C 2.338 -1.161 -1.203
C 0.732 -2.932 -2.011
H -3.486 0.965 -1.131
H -0.432 1.262 1.304
H 2.378 1.021 -1.282
C -2.546 1.407 -0.781
O 1.741 -0.841 2.140

Rotational constants (GHz): 0.653, 0.492, 0.352

CC(=O)N[C@@]12CC[C@@H](C#N)[C@@H]1N[C@H](CN)N2, C10H17N5O

33
CC(=O)N[C@@]12CC[C@@H](C#N)[C@@H]1N[C@H](CN)N2
H 3.097 -0.259 -1.604
H -0.569 1.698 -1.212
C -0.417 0.861 1.594
N 1.216 1.485 -3.899
H -0.543 -1.228 1.336
H -0.459 0.254 3.637
C 2.251 -0.034 -0.960
H -3.156 -2.994 -2.073
H -4.032 -2.253 -0.741
C 1.100 -1.027 -1.081
H 2.148 2.177 -0.970
H 1.845 1.128 4.005
N 0.228 1.832 0.725
O -1.459 -2.689 -0.021
H 0.865 -1.200 -2.133
C 1.396 1.426 -2.758
N -0.000 -0.427 1.035
H -1.504 1.002 1.546
C -1.950 -1.849 -0.761
C 0.212 1.235 -0.606
H 2.596 0.013 0.073
C -0.064 -0.292 -0.407
H -1.782 -0.017 -1.636
N 1.506 0.927 3.076
H -0.257 1.991 3.391
H 1.290 -1.984 -0.603
C 1.582 1.310 -1.309
H 1.795 -0.011 2.835
H -3.541 -1.261 -2.129
N -1.372 -0.636 -0.960
C -3.253 -2.086 -1.482
C 0.049 1.010 3.029
H 1.185 1.895 1.061

Rotational constants (GHz): 0.565, 0.524, 0.327

CC(=O)N[C@@]12CC[C@@H](Nc3snnc3N)C[C@@H]1C[C@@H](C)[C@@H](S)C2, C15H25N5OS2

48
CC(=O)N[C@@]12CC[C@@H](Nc3snnc3N)C[C@@H]1C[C@@H](C)[C@@H](S)C2
C 3.115 0.483 0.296
H 0.679 -0.043 -1.914
C 0.273 -1.247 4.343
C 2.800 3.016 0.147
H 1.832 -0.679 2.495
H -3.001 -0.494 -0.758
H 4.229 1.791 1.995
H -0.690 1.012 -1.672
H -1.387 -3.136 -0.937
N -4.425 1.581 -3.742
C 0.386 -2.323 -0.018
H 1.032 -2.645 -0.839
H 0.919 1.586 1.606
C 2.199 1.643 -0.111
H 0.197 -2.243 4.775
C -0.026 -1.345 2.865
H 1.260 -0.842 4.556
H 3.018 -1.684 0.474
H -0.940 -1.514 -2.581
H -5.737 1.622 -1.623
C 0.818 1.509 0.520
C 0.971 -1.016 0.585
C 0.119 0.199 0.163
N -5.064 0.877 -1.518
O -1.136 -1.654 2.461
S -2.276 0.436 -4.143
C -0.229 0.086 -1.321
H 2.389 -1.012 -1.010
N -3.507 1.494 -4.645
H 3.823 3.084 -0.226
H -1.683 -1.940 0.311
H 4.000 0.502 -0.342
N -2.584 -0.710 -1.655
S 3.763 0.540 2.010
H 0.425 -3.106 0.737
H -0.812 0.147 0.734
H -5.565 0.005 -1.412
H 0.195 2.348 0.203
C -4.200 0.851 -2.627
C -3.023 0.125 -2.647
H 2.803 3.251 1.212
C -1.041 -2.185 -0.533
C -1.178 -1.098 -1.598
H 2.209 3.783 -0.353
H 2.089 1.534 -1.196
C 2.417 -0.866 0.071
N 1.031 -1.097 2.050
H -0.487 -0.624 4.808

Rotational constants (GHz): 0.374, 0.125, 0.108

CC(=O)N[C@@]12CC[C@@H]1[C@@H](N)C[C@@H](B(O)O)C[C@@H]2C, C12H23BN2O3

41
CC(=O)N[C@@]12CC[C@@H]1[C@@H](N)C[C@@H](B(O)O)C[C@@H]2C
N 2.172 1.273 -0.202
C -1.273 0.871 -3.951
C -0.367 -0.848 -0.649
H -1.685 -0.056 -4.342
H 3.101 -0.550 0.183
B 0.322 1.976 2.366
O -0.720 2.434 3.135
H -2.961 0.071 -0.749
H 1.585 -0.979 -1.553
C -1.106 -0.011 0.407
H 1.142 -2.610 0.983
C -0.487 -2.385 -0.469
C 0.540 0.399 2.379
H 1.664 2.423 1.045
H -0.787 3.389 3.066
H 0.573 0.168 3.452
O 1.079 2.873 1.700
N -0.813 -0.483 -1.994
C -0.638 0.715 -2.591
H -0.710 -2.890 -1.409
H -1.538 -0.043 2.491
H -1.201 -2.717 0.281
C 1.867 -0.127 1.823
H -3.128 0.482 0.956
H 2.008 -1.153 2.172
C 2.107 -0.109 0.310
H -1.366 -1.161 -2.485
H -0.589 -1.415 1.981
H 1.410 1.453 -0.854
H 2.683 0.451 2.265
C -2.618 -0.177 0.255
H 3.030 1.421 -0.713
H -2.926 -1.200 0.479
C 1.002 -2.470 -0.086
H -0.862 1.036 0.205
C 1.196 -1.003 -0.533
H -2.066 1.611 -3.875
O -0.009 1.633 -2.079
C -0.702 -0.333 1.853
H -0.525 1.255 -4.639
H 1.596 -3.212 -0.614

Rotational constants (GHz): 0.556, 0.352, 0.327

CC(=O)N[C@@]12CC[C@@H]1[C@@H](N)C[C@H](B(O)O)C[C@@H]2C, C12H23BN2O3

41
CC(=O)N[C@@]12CC[C@@H]1[C@@H](N)C[C@H](B(O)O)C[C@@H]2C
H 4.116 2.331 -1.135
N 2.170 0.859 -0.423
O 0.836 2.468 -1.293
H -1.475 2.199 2.394
C -0.878 -1.433 -0.799
H 0.843 -0.328 3.110
H -2.476 -0.295 -1.638
H 0.102 0.169 -1.831
H -1.233 -0.620 1.749
C 1.955 2.030 -1.075
H 0.439 1.818 1.112
C 1.697 -0.954 1.117
H -2.910 1.095 0.467
H 2.142 0.707 2.495
H -2.488 1.012 2.842
H 3.117 0.543 -0.320
O -4.053 -1.049 1.022
C -1.119 0.428 1.454
C 3.197 2.762 -1.526
B -3.318 -1.492 -0.038
C 1.093 -0.012 0.049
H 3.119 3.799 -1.210
N -1.519 1.212 2.624
O -3.636 -2.731 -0.531
H 1.628 -2.423 -1.262
C -2.160 -0.594 -0.630
H 1.124 -1.876 1.201
C -1.940 0.685 0.186
C 1.312 0.065 2.211
H 2.749 -1.214 0.996
C 1.365 -1.566 -1.887
H 2.284 -1.048 -2.158
H -0.686 -2.028 0.099
H -1.428 1.441 -0.415
H 0.918 -1.950 -2.804
C 0.349 0.736 1.208
H 3.230 2.747 -2.613
H -4.722 -1.690 1.275
H -3.084 -2.995 -1.266
H -1.044 -2.166 -1.595
C 0.384 -0.646 -1.160

Rotational constants (GHz): 0.662, 0.285, 0.257